# Calculated effects of one substituent (isolated molecules, 298.15 K, from a machine-learned potential, ±0.5 kcal/mol)

## Bond dissociation enthalpy

substituent: molecule | product | bond dissociation enthalpy (kcal/mol)
aminomethyl: NCCC(=O)Nc1cccc(CN)c1 | NCC[C]=O + [NH]c1cccc(CN)c1 | 85.6
ethyl: CCc1cccc(NC(=O)CCN)c1 | CCc1cccc([NH])c1 + NCC[C]=O | 85.6
H: NCCC(=O)Nc1ccccc1 | NCC[C]=O + [NH]c1ccccc1 | 85.7
amino: NCCC(=O)Nc1cccc(N)c1 | NCC[C]=O + [NH]c1cccc(N)c1 | 86.0
phenyl: NCCC(=O)Nc1cccc(-c2ccccc2)c1 | NCC[C]=O + [NH]c1cccc(-c2ccccc2)c1 | 86.0
ethynyl: C#Cc1cccc(NC(=O)CCN)c1 | C#Cc1cccc([NH])c1 + NCC[C]=O | 86.1
hydroxy: NCCC(=O)Nc1cccc(O)c1 | NCC[C]=O + [NH]c1cccc(O)c1 | 86.3
acetamido: CC(=O)Nc1cccc(NC(=O)CCN)c1 | CC(=O)Nc1cccc([NH])c1 + NCC[C]=O | 86.7
acetyl: CC(=O)c1cccc(NC(=O)CCN)c1 | CC(=O)c1cccc([NH])c1 + NCC[C]=O | 86.8
methoxycarbonyl: COC(=O)c1cccc(NC(=O)CCN)c1 | COC(=O)c1cccc([NH])c1 + NCC[C]=O | 86.9
carboxy: NCCC(=O)Nc1cccc(C(=O)O)c1 | NCC[C]=O + [NH]c1cccc(C(=O)O)c1 | 87.2
cyano: N#Cc1cccc(NC(=O)CCN)c1 | N#Cc1cccc([NH])c1 + NCC[C]=O | 87.9

substituent: molecule | product | bond dissociation enthalpy (kcal/mol)
tert-butyl: CC(=O)CC#CCC(C)(C)C | [CH2]C(C)=O + [C]#CCC(C)(C)C | 118.1
cyclopropyl: CC(=O)CC#CCC1CC1 | [CH2]C(C)=O + [C]#CCC1CC1 | 118.1
vinyl: C=CCC#CCC(C)=O | [C]#CCC=C + [CH2]C(C)=O | 118.2
formyl: CC(=O)CC#CCC=O | [CH2]C(C)=O + [C]#CCC=O | 118.3
phenyl: CC(=O)CC#CCc1ccccc1 | [CH2]C(C)=O + [C]#CCc1ccccc1 | 118.5
acetamido: CC(=O)CC#CCNC(C)=O | [CH2]C(C)=O + [C]#CCNC(C)=O | 118.6
mercapto: CC(=O)CC#CCS | [CH2]C(C)=O + [C]#CCS | 118.6
ethynyl: C#CCC#CCC(C)=O | [C]#CCC#C + [CH2]C(C)=O | 118.7
hydroxymethyl: CC(=O)CC#CCCO | [CH2]C(C)=O + [C]#CCCO | 119.0
trifluoromethyl: CC(=O)CC#CCC(F)(F)F | [CH2]C(C)=O + [C]#CCC(F)(F)F | 119.4
methoxycarbonyl: COC(=O)CC#CCC(C)=O | [C]#CCC(=O)OC + [CH2]C(C)=O | 119.9
methylsulfonyl: CC(=O)CC#CCS(C)(=O)=O | [CH2]C(C)=O + [C]#CCS(C)(=O)=O | 120.6

## Deprotonation enthalpy

substituent: molecule | product | deprotonation enthalpy (kcal/mol)
carbamoyl: CS(=O)(=O)CC(O)CC(N)=O | CS(=O)(=O)CC([O-])CC(N)=O | 345.7
methylsulfonyl: CS(=O)(=O)CC(O)CS(C)(=O)=O | CS(=O)(=O)CC([O-])CS(C)(=O)=O | 345.8
acetyl: CC(=O)CC(O)CS(C)(=O)=O | CC(=O)CC([O-])CS(C)(=O)=O | 348.9
fluoro: CS(=O)(=O)CC(O)CF | CS(=O)(=O)CC([O-])CF | 349.9
mercapto: CS(=O)(=O)CC(O)CS | CS(=O)(=O)CC([O-])CS | 351.0
ethynyl: C#CCC(O)CS(C)(=O)=O | C#CCC([O-])CS(C)(=O)=O | 351.8
phenyl: CS(=O)(=O)CC(O)Cc1ccccc1 | CS(=O)(=O)CC([O-])Cc1ccccc1 | 352.8
tert-butyl: CC(C)(C)CC(O)CS(C)(=O)=O | CC(C)(C)CC([O-])CS(C)(=O)=O | 352.9
methylthio: CSCC(O)CS(C)(=O)=O | CSCC([O-])CS(C)(=O)=O | 353.6
methyl: CCC(O)CS(C)(=O)=O | CCC([O-])CS(C)(=O)=O | 355.5
methoxy: COCC(O)CS(C)(=O)=O | COCC([O-])CS(C)(=O)=O | 355.8
amino: CS(=O)(=O)CC(O)CN | CS(=O)(=O)CC([O-])CN | 361.9